**Calculated enthalpies of isomers of C6H12N2O4S (gas phase, 298.15 K, ±0.2 kcal/mol)**

{"isomer": "N[C@@H]1CC[C@H](S(N)(=O)=O)[C@@H]1C(=O)O", "relative_enthalpy_kcal_per_mol": 0.5}
{"isomer": "N[C@@H]1CC[C@H](S(N)(=O)=O)[C@H]1C(=O)O", "relative_enthalpy_kcal_per_mol": 0.2}
{"isomer": "N[C@@H]1CC[C@@H](S(N)(=O)=O)[C@@H]1C(=O)O", "relative_enthalpy_kcal_per_mol": 0.0}
{"isomer": "N[C@@H]1CC[C@@H](S(N)(=O)=O)[C@H]1C(=O)O", "relative_enthalpy_kcal_per_mol": 2.3}